Bonds broken and formed (computed, isolated molecules, 298.15 K, bond dissociation enthalpies in kJ/mol, ±2 kJ/mol)

SC1CCN(c2ccccc2)CC1 + C -> CN1CCC(S)CC1 + c1ccccc1; broken N-C in SC1CCN(c2ccccc2)CC1 401.1, C-H in C 438.0; formed N-C in CN1CCC(S)CC1 339.2, C-H in c1ccccc1 471.0; ΔH 839.1 - 810.2 = 28.9 kJ/mol